Conformers, computed (gas phase, atoms numbered as in the SMILES, hydrogens last, from a machine-learned potential, ±0.1 kcal/mol)

CC(=O)/C=C/c1ccncc1:

conformer  shape                               energy above the lowest (kcal/mol)
1          C1-C2-C4-C5 0°; C4-C5-C6-C7 176°    0.00
2          C1-C2-C4-C5 177°; C4-C5-C6-C7 -10°  0.28

CC(=O)/C=C\c1ccncc1:

conformer  shape                               energy above the lowest (kcal/mol)
1          C1-C2-C4-C5 -59°; C4-C5-C6-C7 146°  0.00
2          C1-C2-C4-C5 160°; C4-C5-C6-C7 18°   0.19
3          C1-C2-C4-C5 28°; C4-C5-C6-C7 53°    0.34
4          C1-C2-C4-C5 176°; C4-C5-C6-C7 146°  0.47

O=C(CC(F)(F)F)c1cccc(F)c1:

conformer  shape                                                energy above the lowest (kcal/mol)
1          O1-C2-C3-C4 0°; C2-C3-C4-F5 -61°; O1-C2-C8-C9 180°   0.00
2          O1-C2-C3-C4 92°; C2-C3-C4-F5 62°; O1-C2-C8-C9 -179°  0.04
3          O1-C2-C3-C4 -93°; C2-C3-C4-F5 -65°; O1-C2-C8-C9 0°   0.24